Bonds broken and formed (computed, gas phase, 298.15 K, bond dissociation enthalpies in kcal/mol, from a machine-learned potential, ±0.5 kcal/mol)

ON=Cc1ncc2scnc2c1Cl + chlorine (ClCl) -> hydrogen chloride (Cl) + ON=Cc1ncc2sc(Cl)nc2c1Cl; broken H-C in ON=Cc1ncc2scnc2c1Cl 111.4, Cl-Cl in chlorine (ClCl) 57.8; formed H-Cl in hydrogen chloride (Cl) 103.0, C-Cl in ON=Cc1ncc2sc(Cl)nc2c1Cl 93.1; ΔH 169.2 - 196.1 = -26.9 kcal/mol

ON=Cc1ncc[nH]1 + hydrogen sulfide (S) -> ON=CS + imidazole (c1c[nH]cn1); broken C-C in ON=Cc1ncc[nH]1 120.3, S-H in hydrogen sulfide (S) 90.9; formed C-S in ON=CS 84.3, C-H in imidazole (c1c[nH]cn1) 116.8; ΔH 211.2 - 201.1 = 10.1 kcal/mol

ON=Cc1ncon1 + hydrogen fluoride (F) -> Fc1ncon1 + C=NO; broken C-C in ON=Cc1ncon1 116.6, F-H in hydrogen fluoride (F) 136.3; formed C-F in Fc1ncon1 130.3, C-H in C=NO 105.3; ΔH 252.9 - 235.6 = 17.3 kcal/mol